Reaction energies (computed, gas phase, 298.15 K, machine-learned potential, ±0.02 eV):

reaction	heat of reaction (eV)	ΔG (eV)
O=C(O)C=CC(F)(F)F + methylamine (CN) ⇌ CNC(=O)C=CC(F)(F)F + water (O)	-0.344	-0.328
O=C(O)C=CC(F)(F)F ⇌ C=CC(F)(F)F + carbon dioxide (O=C=O)	-0.300	-0.756
C=C(O)CC(N)=O + bromine (BrBr) ⇌ NC(=O)CC(O)(Br)CBr	-1.265	-0.757
C=C(O)CC(N)=O + hydrogen chloride (Cl) ⇌ CC(O)(Cl)CC(N)=O	-0.796	-0.310
NC(=S)CB(O)O + methane (C) ⇌ CCB(O)O + NC=S	0.613	0.500
[SiH3]N1C=CC=CC1 + hydrogen ([H][H]) ⇌ [SiH3]N1CC=CCC1	-0.890	-0.496
[SiH3]N1C=CC=CC1 + hydrogen ([H][H]) ⇌ [SiH3]N1C=CCCC1	-1.152	-0.763
C#CCCCCCS + methane (C) ⇌ ethylacetylene (C#CCC) + CCCCS	0.128	0.040
C#CCCCCCS + hydrogen ([H][H]) ⇌ C=CCCCCCS	-1.720	-1.341